**Computed reaction enthalpies from bond strengths (isolated molecules, 298.15 K, bond dissociation enthalpies in kcal/mol, machine-learned potential, ±0.7 kcal/mol)**

COC(=O)C=NOC(C)=O + hydrogen fluoride (F) -> fluoromethane (CF) + COC(=O)C=NOC=O
Broken: C-C in COC(=O)C=NOC(C)=O 93.3, F-H in hydrogen fluoride (F) 136.3
Formed: C-F in fluoromethane (CF) 110.3, C-H in COC(=O)C=NOC=O 99.2
ΔH = 229.6 - 209.5 = 20.1 kcal/mol

COCC=NOC(=O)Cc1ccc([N+](=O)[O-])cc1 + hydrogen ([H][H]) -> O=CCc1ccc([N+](=O)[O-])cc1 + COCC=NO
Broken: C-O in COCC=NOC(=O)Cc1ccc([N+](=O)[O-])cc1 73.7, H-H in hydrogen ([H][H]) 104.1
Formed: C-H in O=CCc1ccc([N+](=O)[O-])cc1 89.2, O-H in COCC=NO 84.5
ΔH = 177.8 - 173.7 = 4.1 kcal/mol

COCCC(=O)ON=Cc1ccc([N+](=O)[O-])cc1 + hydrogen bromide (Br) -> O=[N+]([O-])c1ccc(Br)cc1 + C=NOC(=O)CCOC
Broken: C-C in COCCC(=O)ON=Cc1ccc([N+](=O)[O-])cc1 112.2, Br-H in hydrogen bromide (Br) 87.2
Formed: C-Br in O=[N+]([O-])c1ccc(Br)cc1 81.8, C-H in C=NOC(=O)CCOC 104.7
ΔH = 199.4 - 186.5 = 12.9 kcal/mol